## Bonds broken and formed (calculated, gas phase, 298.15 K, bond dissociation enthalpies in kJ/mol, ±2 kJ/mol)

CC(=O)C1CC(S)CO1 + CCl → C + CC(=O)C1CC(S)C(Cl)O1; broken H-C in CC(=O)C1CC(S)CO1 387, C-Cl in CCl 350; formed H-C in C 438, C-Cl in CC(=O)C1CC(S)C(Cl)O1 346; ΔH 737 - 784 = -47 kJ/mol